A relaxed molecule, calculated positions (Å). Atoms in no particular order

atom x y z
H1 0.72 3.38 -1.29
C2 1.76 2.08 0.64
H3 -2.51 -3.67 -1.54
N4 1.48 3.91 -0.90
O5 0.53 0.26 0.66
H6 -0.69 -3.63 -1.25
N7 0.78 1.50 0.06
O8 -1.90 -3.87 0.49
C9 -0.72 -1.72 0.76
C10 -1.69 -3.45 -0.87
C11 -0.53 -0.39 0.08
H12 -2.85 -1.99 0.27
H13 -0.85 -1.54 1.83
H14 2.31 1.65 1.47
C15 -1.88 -2.47 0.19
C16 2.19 3.42 0.14
O17 3.12 3.99 0.68
O18 -1.18 0.04 -0.83
H19 1.73 4.80 -1.27
H20 0.20 -2.30 0.66

Bonds of each atom but hydrogen, with their lengths:
C2: N7 1.28, H14 1.08, C16 1.49
N4: H1 1.01, C16 1.35, H19 1.00
O5: N7 1.40, C11 1.37
N7: C2 1.28, O5 1.40
O8: C10 1.44, C15 1.43
C9: C11 1.51, H13 1.09, C15 1.49, H20 1.09
C10: H3 1.08, H6 1.08, O8 1.44, C15 1.46
C11: O5 1.37, C9 1.51, O18 1.20
C15: O8 1.43, C9 1.49, C10 1.46, H12 1.09
C16: C2 1.49, N4 1.35, O17 1.22
O17: C16 1.22
O18: C11 1.20

Double bonds: C2=N7, C11=O18, C16=O17

SMILES: NC(=O)/C=N/OC(=O)C[C@H]1CO1

Atoms in the order of the SMILES: N4, C16, O17, C2, N7, O5, C11, O18, C9, C15, C10, O8